# Tautomeric equilibria (calculated, isolated molecules, 298.15 K, from a machine-learned potential, ±0.4 kcal/mol)

tautomer A: tautomer B; ΔH (A to B) (kcal/mol); ΔG (A to B) (kcal/mol); B at equilibrium (%)
C=CNC(S)C=C: C=CC(S)N=CC; -4.3; -5.2; >99
CN(CCO)C(=O)CN: CN(CCO)C(O)C=N; 20.1; 21.4; <1
CN(CCO)C(=O)CN: CN(CCO)C(O)=CN; 20.6; 21.5; <1